## Proton affinities (calculated, isolated molecules, 298.15 K, from a machine-learned potential, ±1.8 kJ/mol)

### ClC1CC(Br)CO1

| ion formed | atom | proton affinity (kJ/mol) |
| --- | --- | --- |
| ClC1CC(Br)C[OH+]1 | O | 765.2 |

### FC1CC(C2CC2)CO1

| ion formed | atom | proton affinity (kJ/mol) |
| --- | --- | --- |
| FC1CC(C2CC2)C[OH+]1 | O | 787.8 |

### FC1CC(Cl)CO1

| ion formed | atom | proton affinity (kJ/mol) |
| --- | --- | --- |
| FC1CC(Cl)C[OH+]1 | O | 757.5 |

### FC1CCOC1

| ion formed | atom | proton affinity (kJ/mol) |
| --- | --- | --- |
| FC1CC[OH+]C1 | O | 802.7 |